**Calculated conformers (gas phase, atoms numbered as in the SMILES, hydrogens last, from a machine-learned potential, ±0.004 eV)**

O=C(N[C@H]1C[C@](/C=N\O)(/C=N/O)C[C@@H]1B(O)O)c1nnno1

conformer: shape | energy above the lowest (eV)
- 1: O1-C2-N3-C4 4°; C2-N3-C4-C5 144°; C5-C6-C7-N8 170°; C7-N8-O9-H28 180°; C5-C6-C10-N11 3°; hydrogen bond O16-H···O1 1.86 Å | 0.000
- 2: O1-C2-N3-C4 -2°; C2-N3-C4-C5 162°; C5-C6-C7-N8 -62°; C7-N8-O9-H28 -178°; C5-C6-C10-N11 -17° | 0.105
- 3: O1-C2-N3-C4 -1°; C2-N3-C4-C5 85°; C5-C6-C7-N8 -58°; C7-N8-O9-H28 180°; C5-C6-C10-N11 -109° | 0.117
- 4: O1-C2-N3-C4 -1°; C2-N3-C4-C5 73°; C5-C6-C7-N8 -56°; C7-N8-O9-H28 178°; C5-C6-C10-N11 -128° | 0.272
- 5: O1-C2-N3-C4 2°; C2-N3-C4-C5 172°; C5-C6-C7-N8 -55°; C7-N8-O9-H28 -18°; C5-C6-C10-N11 26°; hydrogen bond O9-H···N11 2.10 Å | 0.342

C#C[C@H]1CCC=C1CC#N

conformer: shape; energy above the lowest (eV)
- 1: C6-C7-C8-C9 1°; 0.000
- 2: C6-C7-C8-C9 -116°; 0.027
- 3: C6-C7-C8-C9 102°; 0.101

N#Cc1cc(NC(=O)CNO)ccc1/C(=C/OC(F)(F)F)CCO

conformer: shape | energy above the lowest (eV)
- 1: C4-C5-N6-C7 176°; C5-N6-C7-O8 0°; N6-C7-C9-N10 -30°; C7-C9-N10-O11 64°; C9-N10-O11-H30 123°; hydrogen bond N6-H···O11 1.92 Å | 0.000
- 2: C4-C5-N6-C7 179°; C5-N6-C7-O8 1°; N6-C7-C9-N10 -23°; C7-C9-N10-O11 170°; C9-N10-O11-H30 -127° | 0.003
- 3: C4-C5-N6-C7 177°; C5-N6-C7-O8 -1°; N6-C7-C9-N10 -32°; C7-C9-N10-O11 64°; C9-N10-O11-H30 121°; hydrogen bond N6-H···O11 1.92 Å | 0.019
- 4: C4-C5-N6-C7 1°; C5-N6-C7-O8 2°; N6-C7-C9-N10 -169°; C7-C9-N10-O11 -74°; C9-N10-O11-H30 93°; hydrogen bond O11-H···O8 2.30 Å | 0.115
- 5: C4-C5-N6-C7 8°; C5-N6-C7-O8 -3°; N6-C7-C9-N10 -17°; C7-C9-N10-O11 -76°; C9-N10-O11-H30 -53° | 0.127